Computed electron affinities of radicals (gas phase, 298.15 K, ±0.02 eV)

radical: anion | electron affinity (eV)
CN(C)C1COC(OS([O])(=O)=O)C1: CN(C)C1COC(OS(=O)(=O)[O-])C1 | 4.839